Calculated proton affinities (isolated molecules, 298.15 K, ±0.5 kcal/mol):

COCNCF:

ion formed	atom	proton affinity (kcal/mol)
COC[NH2+]CF	N	207.4
C[OH+]CNCF	O	202.0

CCOC(=O)C(O)C(C)=O:

ion formed	atom	proton affinity (kcal/mol)
CCOC(=[OH+])C(O)C(C)=O	O	204.6
CCOC(=O)C(O)C(C)=[OH+]	O	201.8
CCOC(=O)C([OH2+])C(C)=O	O	198.3